Reaction thermochemistry (calculated, isolated molecules, 298.15 K, ±3 kJ/mol):

reaction: type | ΔH (kJ/mol) | Gibbs energy of reaction (kJ/mol)
- 2-chloropyridine, Clc1ccccn1 + chlorine, ClCl ⇌ Clc1cccc(Cl)n1 + hydrogen chloride, Cl: chlorination of the aromatic ring | -125 | -121
- 2-chloropyridine, Clc1ccccn1 + nitric acid, O[N+](=O)[O-] ⇌ O=[N+]([O-])c1ccc(Cl)nc1 + water, O: nitration of the aromatic ring with nitric acid | -114 | -109
- 2-chloropyridine, Clc1ccccn1 + chlorine, ClCl ⇌ Clc1ccc(Cl)nc1 + hydrogen chloride, Cl: chlorination of the aromatic ring | -116 | -114
- 2-chloropyridine, Clc1ccccn1 + nitric acid, O[N+](=O)[O-] ⇌ O=[N+]([O-])c1cccnc1Cl + water, O: nitration of the aromatic ring with nitric acid | -90 | -85